## Enthalpies of homolysis of CC#CC1CC1=O (computed, gas phase, 298.15 K, some bonds left out, from a machine-learned potential, ±0.4 kcal/mol)

{"bond": "C-H", "radicals_formed": "[CH2]C#CC1CC1=O + [H] (hydrogen atom)", "enthalpy_of_homolysis_kcal_per_mol": 90.2}
{"bond": "C-H", "radicals_formed": "CC#C[C]1CC1=O + [H] (hydrogen atom)", "enthalpy_of_homolysis_kcal_per_mol": 90.3}
{"bond": "C-C", "radicals_formed": "[CH3] (methyl radical) + [C]#CC1CC1=O", "enthalpy_of_homolysis_kcal_per_mol": 123.6}